Acidities, computed (gas phase, 298.15 K, ±0.02 eV)

Cn1nnc(CN)n1:

| ion formed | atom | deprotonation enthalpy (eV) |
| --- | --- | --- |
| Cn1nnc(C[NH-])n1 | N | 16.935 |

C=CCC(=O)N(C)CF:

| ion formed | atom | deprotonation enthalpy (eV) |
| --- | --- | --- |
| C=C[CH-]C(=O)N(C)CF | C | 15.297 |

C1NCC2CNSC2N1:

| ion formed | atom | deprotonation enthalpy (eV) |
| --- | --- | --- |
| C1NCC2C[N-]SC2N1 | N | 16.290 |
| C1[N-]CC2CNSC2N1 | N | 16.394 |